## Conformers, calculated (isolated molecules, atoms numbered as in the SMILES, hydrogens last, ±0.004 eV)

### CP(C)n1nnnc1C[C@@]1(/C=N\O)C[C@@H](Cl)C[C@@H]1F

conformer	shape	energy above the lowest (eV)
1	C1-P2-N4-N5 -58°; N7-C8-C9-C10 74°; C8-C9-C10-C11 58°; C9-C10-C11-N12 70°; C11-N12-O13-H29 -178°	0.000
2	C1-P2-N4-N5 -61°; N7-C8-C9-C10 66°; C8-C9-C10-C11 52°; C9-C10-C11-N12 69°; C11-N12-O13-H29 179°	0.004
3	C1-P2-N4-N5 -50°; N7-C8-C9-C10 -82°; C8-C9-C10-C11 170°; C9-C10-C11-N12 67°; C11-N12-O13-H29 179°	0.069
4	C1-P2-N4-N5 -51°; N7-C8-C9-C10 -84°; C8-C9-C10-C11 -60°; C9-C10-C11-N12 87°; C11-N12-O13-H29 -180°	0.083

### CP(C)n1nnnc1OC(=O)c1ccnc(C(=O)O)c1

conformer	shape	energy above the lowest (eV)
1	C1-P2-N4-N5 -59°; N7-C8-O9-C10 114°; C8-O9-C10-O11 2°; O9-C10-C12-C13 5°; N15-C16-C17-O18 -179°; hydrogen bond O19-H···N15 2.00 Å	0.000
2	C1-P2-N4-N5 -57°; N7-C8-O9-C10 112°; C8-O9-C10-O11 1°; O9-C10-C12-C13 175°; N15-C16-C17-O18 179°; hydrogen bond O19-H···N15 2.00 Å	0.001

### CP(C)n1nnnc1S(=O)(=O)c1cccc(/C=N/O)c1O

conformer	shape	energy above the lowest (eV)
1	C1-P2-N4-N5 11°; N7-C8-S9-O10 -76°; C8-S9-C12-C13 -122°; C15-C16-C17-N18 179°; C17-N18-O19-H32 179°; hydrogen bond O21-H···N18 1.78 Å	0.000
2	C1-P2-N4-N5 -10°; N7-C8-S9-O10 -155°; C8-S9-C12-C13 123°; C15-C16-C17-N18 -179°; C17-N18-O19-H32 -179°; hydrogen bond O21-H···N18 1.77 Å	0.000
3	C1-P2-N4-N5 86°; N7-C8-S9-O10 -142°; C8-S9-C12-C13 119°; C15-C16-C17-N18 -179°; C17-N18-O19-H32 -179°; hydrogen bond O21-H···N18 1.78 Å	0.004
4	C1-P2-N4-N5 -8°; N7-C8-S9-O10 -174°; C8-S9-C12-C13 124°; C15-C16-C17-N18 -180°; C17-N18-O19-H32 -180°; hydrogen bond O21-H···N18 1.78 Å	0.035